# Computed conformers of CO[C@H](N(C)[C@H]1CC[C@H]2CN(CN)CC[C@]21S(C)(=O)=O)[N+](=O)[O-] (gas phase, atoms numbered as in the SMILES, hydrogens last, machine-learned potential, ±0.4 kJ/mol)

conformer	shape	energy above the lowest (kJ/mol)
1	C1-O2-C3-N4 -172°; O2-C3-N4-C5 -60°; C3-N4-C6-C7 115°; C10-N11-C12-N13 68°; N11-C12-N13-H41 -169°; C8 on C9 axial; C12 on N11 equatorial; S17 on C16 axial; C6 on C16 equatorial	0.00
2	C1-O2-C3-N4 -166°; O2-C3-N4-C5 -59°; C3-N4-C6-C7 135°; C10-N11-C12-N13 -62°; N11-C12-N13-H41 -142°	17.94
3	C1-O2-C3-N4 -68°; O2-C3-N4-C5 -57°; C3-N4-C6-C7 108°; C10-N11-C12-N13 63°; N11-C12-N13-H41 -89°	33.11